# Calculated bond dissociation enthalpy by substituent (isolated molecules, 298.15 K, ±0.5 kcal/mol)

{"substituent": "oxiranyl", "molecule": "1-oxiranylnaphthalene, c1ccc2c(C3CO3)cccc2c1", "product": "[c]1ccc(C2CO2)c2ccccc12 + [H]", "bond_dissociation_enthalpy_kcal_per_mol": 113.3}
{"substituent": "2-furyl", "molecule": "1-(2-furyl)naphthalene, c1coc(-c2cccc3ccccc23)c1", "product": "[c]1ccc(-c2ccco2)c2ccccc12 + [H]", "bond_dissociation_enthalpy_kcal_per_mol": 113.3}
{"substituent": "benzyl", "molecule": "1-benzylnaphthalene, c1ccc(Cc2cccc3ccccc23)cc1", "product": "[c]1ccc(Cc2ccccc2)c2ccccc12 + [H]", "bond_dissociation_enthalpy_kcal_per_mol": 113.2}
{"substituent": "methylsulfinyl", "molecule": "1-methylsulfinylnaphthalene, CS(=O)c1cccc2ccccc12", "product": "CS(=O)c1cc[c]c2ccccc12 + [H]", "bond_dissociation_enthalpy_kcal_per_mol": 113.3}
{"substituent": "cyclobutyl", "molecule": "1-cyclobutylnaphthalene, c1ccc2c(C3CCC3)cccc2c1", "product": "[c]1ccc(C2CCC2)c2ccccc12 + [H]", "bond_dissociation_enthalpy_kcal_per_mol": 113.2}
{"substituent": "methyl", "molecule": "1-methylnaphthalene, Cc1cccc2ccccc12", "product": "Cc1cc[c]c2ccccc12 + [H]", "bond_dissociation_enthalpy_kcal_per_mol": 113.2}
{"substituent": "4-pyridyl", "molecule": "1-(4-pyridyl)naphthalene, c1ccc2c(-c3ccncc3)cccc2c1", "product": "[c]1ccc(-c2ccncc2)c2ccccc12 + [H]", "bond_dissociation_enthalpy_kcal_per_mol": 113.3}
{"substituent": "4-fluorophenyl", "molecule": "1-(4-fluorophenyl)naphthalene, Fc1ccc(-c2cccc3ccccc23)cc1", "product": "Fc1ccc(-c2cc[c]c3ccccc23)cc1 + [H]", "bond_dissociation_enthalpy_kcal_per_mol": 112.7}
{"substituent": "trifluoromethoxy", "molecule": "1-trifluoromethoxynaphthalene, FC(F)(F)Oc1cccc2ccccc12", "product": "FC(F)(F)Oc1cc[c]c2ccccc12 + [H]", "bond_dissociation_enthalpy_kcal_per_mol": 113.7}
{"substituent": "trifluoromethyl", "molecule": "1-trifluoromethylnaphthalene, FC(F)(F)c1cccc2ccccc12", "product": "FC(F)(F)c1cc[c]c2ccccc12 + [H]", "bond_dissociation_enthalpy_kcal_per_mol": 113.3}
{"substituent": "methoxycarbonyl", "molecule": "1-methoxycarbonylnaphthalene, COC(=O)c1cccc2ccccc12", "product": "COC(=O)c1cc[c]c2ccccc12 + [H]", "bond_dissociation_enthalpy_kcal_per_mol": 113.0}
{"substituent": "propargyl", "molecule": "1-propargylnaphthalene, C#CCc1cccc2ccccc12", "product": "C#CCc1cc[c]c2ccccc12 + [H]", "bond_dissociation_enthalpy_kcal_per_mol": 113.3}
{"substituent": "chloro", "molecule": "1-chloronaphthalene, Clc1cccc2ccccc12", "product": "Clc1cc[c]c2ccccc12 + [H]", "bond_dissociation_enthalpy_kcal_per_mol": 113.6}
{"substituent": "dimethylamino", "molecule": "1-dimethylaminonaphthalene, CN(C)c1cccc2ccccc12", "product": "CN(C)c1cc[c]c2ccccc12 + [H]", "bond_dissociation_enthalpy_kcal_per_mol": 113.5}
{"substituent": "4-cyanophenyl", "molecule": "1-(4-cyanophenyl)naphthalene, N#Cc1ccc(-c2cccc3ccccc23)cc1", "product": "N#Cc1ccc(-c2cc[c]c3ccccc23)cc1 + [H]", "bond_dissociation_enthalpy_kcal_per_mol": 113.3}
{"substituent": "acetyl", "molecule": "1-acetylnaphthalene, CC(=O)c1cccc2ccccc12", "product": "CC(=O)c1cc[c]c2ccccc12 + [H]", "bond_dissociation_enthalpy_kcal_per_mol": 113.0}
{"substituent": "cyanomethyl", "molecule": "1-cyanomethylnaphthalene, N#CCc1cccc2ccccc12", "product": "N#CCc1cc[c]c2ccccc12 + [H]", "bond_dissociation_enthalpy_kcal_per_mol": 113.4}
{"substituent": "methoxy", "molecule": "1-methoxynaphthalene, COc1cccc2ccccc12", "product": "COc1cc[c]c2ccccc12 + [H]", "bond_dissociation_enthalpy_kcal_per_mol": 113.9}
{"substituent": "isopropenyl", "molecule": "1-isopropenylnaphthalene, C=C(C)c1cccc2ccccc12", "product": "C=C(C)c1cc[c]c2ccccc12 + [H]", "bond_dissociation_enthalpy_kcal_per_mol": 113.1}
{"substituent": "4-methoxyphenyl", "molecule": "1-(4-methoxyphenyl)naphthalene, COc1ccc(-c2cccc3ccccc23)cc1", "product": "COc1ccc(-c2cc[c]c3ccccc23)cc1 + [H]", "bond_dissociation_enthalpy_kcal_per_mol": 113.2}
{"substituent": "phenyl", "molecule": "1-phenylnaphthalene, c1ccc(-c2cccc3ccccc23)cc1", "product": "[c]1ccc(-c2ccccc2)c2ccccc12 + [H]", "bond_dissociation_enthalpy_kcal_per_mol": 113.2}
{"substituent": "aminomethyl", "molecule": "1-aminomethylnaphthalene, NCc1cccc2ccccc12", "product": "NCc1cc[c]c2ccccc12 + [H]", "bond_dissociation_enthalpy_kcal_per_mol": 113.2}
{"substituent": "acetoxy", "molecule": "1-acetoxynaphthalene, CC(=O)Oc1cccc2ccccc12", "product": "CC(=O)Oc1cc[c]c2ccccc12 + [H]", "bond_dissociation_enthalpy_kcal_per_mol": 113.6}
{"substituent": "carbamoyl", "molecule": "1-carbamoylnaphthalene, NC(=O)c1cccc2ccccc12", "product": "NC(=O)c1cc[c]c2ccccc12 + [H]", "bond_dissociation_enthalpy_kcal_per_mol": 113.1}
{"substituent": "bromo", "molecule": "1-bromonaphthalene, Brc1cccc2ccccc12", "product": "Brc1cc[c]c2ccccc12 + [H]", "bond_dissociation_enthalpy_kcal_per_mol": 113.6}
{"substituent": "hydroxy", "molecule": "1-hydroxynaphthalene, Oc1cccc2ccccc12", "product": "Oc1cc[c]c2ccccc12 + [H]", "bond_dissociation_enthalpy_kcal_per_mol": 113.9}
{"substituent": "vinyl", "molecule": "1-vinylnaphthalene, C=Cc1cccc2ccccc12", "product": "C=Cc1cc[c]c2ccccc12 + [H]", "bond_dissociation_enthalpy_kcal_per_mol": 113.2}
{"substituent": "2-hydroxyethyl", "molecule": "1-(2-hydroxyethyl)naphthalene, OCCc1cccc2ccccc12", "product": "OCCc1cc[c]c2ccccc12 + [H]", "bond_dissociation_enthalpy_kcal_per_mol": 113.2}
{"substituent": "2-thienyl", "molecule": "1-(2-thienyl)naphthalene, c1csc(-c2cccc3ccccc23)c1", "product": "[c]1ccc(-c2cccs2)c2ccccc12 + [H]", "bond_dissociation_enthalpy_kcal_per_mol": 113.2}
{"substituent": "cyclopropyl", "molecule": "1-cyclopropylnaphthalene, c1ccc2c(C3CC3)cccc2c1", "product": "[c]1ccc(C2CC2)c2ccccc12 + [H]", "bond_dissociation_enthalpy_kcal_per_mol": 113.2}
{"substituent": "fluoromethyl", "molecule": "1-fluoromethylnaphthalene, FCc1cccc2ccccc12", "product": "FCc1cc[c]c2ccccc12 + [H]", "bond_dissociation_enthalpy_kcal_per_mol": 113.1}
{"substituent": "phenoxy", "molecule": "1-phenoxynaphthalene, c1ccc(Oc2cccc3ccccc23)cc1", "product": "[c]1ccc(Oc2ccccc2)c2ccccc12 + [H]", "bond_dissociation_enthalpy_kcal_per_mol": 113.6}
{"substituent": "methoxymethyl", "molecule": "1-methoxymethylnaphthalene, COCc1cccc2ccccc12", "product": "COCc1cc[c]c2ccccc12 + [H]", "bond_dissociation_enthalpy_kcal_per_mol": 113.1}
{"substituent": "propynyl", "molecule": "1-propynylnaphthalene, CC#Cc1cccc2ccccc12", "product": "CC#Cc1cc[c]c2ccccc12 + [H]", "bond_dissociation_enthalpy_kcal_per_mol": 113.2}
{"substituent": "H", "molecule": "naphthalene, c1ccc2ccccc2c1", "product": "[c]1cccc2ccccc12 + [H]", "bond_dissociation_enthalpy_kcal_per_mol": 113.0}
{"substituent": "hydroxymethyl", "molecule": "1-hydroxymethylnaphthalene, OCc1cccc2ccccc12", "product": "OCc1cc[c]c2ccccc12 + [H]", "bond_dissociation_enthalpy_kcal_per_mol": 113.1}
{"substituent": "allyl", "molecule": "1-allylnaphthalene, C=CCc1cccc2ccccc12", "product": "C=CCc1cc[c]c2ccccc12 + [H]", "bond_dissociation_enthalpy_kcal_per_mol": 113.2}
{"substituent": "4-methylphenyl", "molecule": "1-(4-methylphenyl)naphthalene, Cc1ccc(-c2cccc3ccccc23)cc1", "product": "Cc1ccc(-c2cc[c]c3ccccc23)cc1 + [H]", "bond_dissociation_enthalpy_kcal_per_mol": 113.2}
{"substituent": "carboxy", "molecule": "1-carboxynaphthalene, O=C(O)c1cccc2ccccc12", "product": "O=C(O)c1cc[c]c2ccccc12 + [H]", "bond_dissociation_enthalpy_kcal_per_mol": 113.0}
{"substituent": "silyl", "molecule": "1-silylnaphthalene, [SiH3]c1cccc2ccccc12", "product": "[SiH3]c1cc[c]c2ccccc12 + [H]", "bond_dissociation_enthalpy_kcal_per_mol": 112.9}

{"substituent": "dimethylamino", "molecule": "CN(C)CCC(Cl)CF", "product": "CN(C)CC[CH]CF + [Cl]", "bond_dissociation_enthalpy_kcal_per_mol": 84.8}
{"substituent": "trifluoromethyl", "molecule": "FCC(Cl)CCC(F)(F)F", "product": "FC[CH]CCC(F)(F)F + [Cl]", "bond_dissociation_enthalpy_kcal_per_mol": 85.1}
{"substituent": "methylsulfonyl", "molecule": "CS(=O)(=O)CCC(Cl)CF", "product": "CS(=O)(=O)CC[CH]CF + [Cl]", "bond_dissociation_enthalpy_kcal_per_mol": 84.3}
{"substituent": "ethynyl", "molecule": "C#CCCC(Cl)CF", "product": "C#CCC[CH]CF + [Cl]", "bond_dissociation_enthalpy_kcal_per_mol": 84.9}
{"substituent": "phenyl", "molecule": "FCC(Cl)CCc1ccccc1", "product": "FC[CH]CCc1ccccc1 + [Cl]", "bond_dissociation_enthalpy_kcal_per_mol": 85.7}
{"substituent": "H", "molecule": "CCC(Cl)CF", "product": "CC[CH]CF + [Cl]", "bond_dissociation_enthalpy_kcal_per_mol": 85.3}
{"substituent": "2-furyl", "molecule": "FCC(Cl)CCc1ccco1", "product": "FC[CH]CCc1ccco1 + [Cl]", "bond_dissociation_enthalpy_kcal_per_mol": 85.9}